Conformers (computed, isolated molecules, atoms numbered as in the SMILES, hydrogens last, from a machine-learned potential, ±0.004 eV):

**COC(=O)[C@@H](O)C[C@@H]1CN[C@@H]2CC[C@@H](F)CS[C@]12Br**

conformer: shape | ΔE (eV)
- 1: C1-O2-C3-O4 -2°; O2-C3-C5-O6 180°; C3-C5-O6-H24 -5°; C3-C5-C7-C8 -57°; C5-C7-C8-C9 -75°; hydrogen bond O6-H···O4 2.05 Å | 0.000
- 2: C1-O2-C3-O4 0°; O2-C3-C5-O6 -29°; C3-C5-O6-H24 42°; C3-C5-C7-C8 178°; C5-C7-C8-C9 -66° | 0.173
- 3: C1-O2-C3-O4 -1°; O2-C3-C5-O6 145°; C3-C5-O6-H24 35°; C3-C5-C7-C8 59°; C5-C7-C8-C9 -91°; hydrogen bond O6-H···O4 2.23 Å | 0.174
- 4: C1-O2-C3-O4 0°; O2-C3-C5-O6 173°; C3-C5-O6-H24 6°; C3-C5-C7-C8 172°; C5-C7-C8-C9 29°; hydrogen bond O6-H···O4 2.03 Å | 0.185
- 5: C1-O2-C3-O4 0°; O2-C3-C5-O6 59°; C3-C5-O6-H24 -58°; C3-C5-C7-C8 66°; C5-C7-C8-C9 -178° | 0.198

**COC(=O)[C@@H](O)C[C@@H]1CN[C@@H]2CC[C@H](F)CS[C@]12Br**

- 1: C1-O2-C3-O4 -2°; O2-C3-C5-O6 179°; C3-C5-O6-H24 -4°; C3-C5-C7-C8 -57°; C5-C7-C8-C9 -76°; hydrogen bond O6-H···O4 2.05 Å | 0.000
- 2: C1-O2-C3-O4 -1°; O2-C3-C5-O6 173°; C3-C5-O6-H24 7°; C3-C5-C7-C8 -177°; C5-C7-C8-C9 -64°; hydrogen bond O6-H···O4 2.05 Å | 0.012
- 3: C1-O2-C3-O4 -2°; O2-C3-C5-O6 178°; C3-C5-O6-H24 -2°; C3-C5-C7-C8 -58°; C5-C7-C8-C9 -75°; hydrogen bond O6-H···O4 2.05 Å | 0.065
- 4: C1-O2-C3-O4 -2°; O2-C3-C5-O6 148°; C3-C5-O6-H24 31°; C3-C5-C7-C8 63°; C5-C7-C8-C9 -82°; hydrogen bond O6-H···O4 2.20 Å | 0.109
- 5: C1-O2-C3-O4 1°; O2-C3-C5-O6 17°; C3-C5-O6-H24 -30°; C3-C5-C7-C8 178°; C5-C7-C8-C9 -63° | 0.129

**COC(=O)[C@@H](O)C[C@@H]1CN[C@H]2CC[C@H](F)CS[C@@]12Br**

- 1: C1-O2-C3-O4 -5°; O2-C3-C5-O6 -174°; C3-C5-O6-H24 -20°; C3-C5-C7-C8 -76°; C5-C7-C8-C9 -151°; hydrogen bond O6-H···O4 2.07 Å | 0.000
- 2: C1-O2-C3-O4 -3°; O2-C3-C5-O6 167°; C3-C5-O6-H24 4°; C3-C5-C7-C8 -70°; C5-C7-C8-C9 -99°; hydrogen bond O6-H···O4 2.08 Å | 0.003
- 3: C1-O2-C3-O4 -3°; O2-C3-C5-O6 -179°; C3-C5-O6-H24 -7°; C3-C5-C7-C8 -62°; C5-C7-C8-C9 -91°; hydrogen bond O6-H···O4 2.05 Å | 0.074
- 4: C1-O2-C3-O4 0°; O2-C3-C5-O6 179°; C3-C5-O6-H24 -2°; C3-C5-C7-C8 -176°; C5-C7-C8-C9 -61°; hydrogen bond O6-H···O4 2.03 Å | 0.107
- 5: C1-O2-C3-O4 0°; O2-C3-C5-O6 175°; C3-C5-O6-H24 2°; C3-C5-C7-C8 173°; C5-C7-C8-C9 17°; hydrogen bond O6-H···O4 2.03 Å | 0.139